Electron affinities of radicals (calculated, gas phase, 298.15 K, ±1.9 kJ/mol)

radical: anion; electron affinity (kJ/mol)
N#C[CH]OCCN: N#C[CH-]OCCN; 127.5
N#CCOCC[NH]: N#CCOCC[NH-]; 137.1
[C]#Cn1nnc(S)n1: [C-]#Cn1nnc(S)n1; 382.6
C#Cn1nnc([S])n1: C#Cn1nnc([S-])n1; 303.3
NCCC([O])CCO: NCCC([O-])CCO; 258.6
NCCC(O)CC[O]: NCCC(O)CC[O-]; 240.2
[S]C1CC=CCC1: [S-]C1CC=CCC1; 206.6
[CH2]C(=O)CC=CN(C)C: [CH2-]C(=O)CC=CN(C)C; 177.0
CC(=O)[CH]C=CN(C)C: CC(=O)[CH-]C=CN(C)C; 131.0
C=C[N]C(C=C)CCO: C=C[N-]C(C=C)CCO; 179.6
C=CNC(C=C)CC[O]: C=CNC(C=C)CC[O-]; 234.7